**Reaction energies, calculated (gas phase, 298.15 K, ±3 kJ/mol)**

reaction	type	ΔH (kJ/mol)
ONc1ccn(C(F)(F)F)c1 + nitric acid, O[N+](=O)[O-] ⇌ O=[N+]([O-])c1cn(C(F)(F)F)cc1NO + water, O	nitration of the aromatic ring with nitric acid	-123
ONc1ccn(C(F)(F)F)c1 + chlorine, ClCl ⇌ ONc1cc(Cl)n(C(F)(F)F)c1 + hydrogen chloride, Cl	chlorination of the aromatic ring	-99
ONc1ccn(C(F)(F)F)c1 + chlorine, ClCl ⇌ ONc1cn(C(F)(F)F)cc1Cl + hydrogen chloride, Cl	chlorination of the aromatic ring	-111
ONc1ccn(C(F)(F)F)c1 + nitric acid, O[N+](=O)[O-] ⇌ O=[N+]([O-])c1c(NO)ccn1C(F)(F)F + water, O	nitration of the aromatic ring with nitric acid	-108
CC(=O)CCC(=N)Cc1ccccc1 + hydroxylamine, NO ⇌ CC(CCC(=N)Cc1ccccc1)=NO + water, O	oxime formation	-43
CC(=O)CCC(=N)Cc1ccccc1 + methylamine, CN ⇌ CN=C(C)CCC(=N)Cc1ccccc1 + water, O	imine formation with methylamine	6
CC(=O)CCC(=N)Cc1ccccc1 + methanol, CO ⇌ COC(C)(O)CCC(=N)Cc1ccccc1	addition of methanol to the carbonyl group	-25
CC(=O)CCC(=N)Cc1ccccc1 + hydrogen cyanide, C#N ⇌ CC(O)(C#N)CCC(=N)Cc1ccccc1	addition of hydrogen cyanide to the carbonyl group	-56
CC(=O)C=CS + methane, C ⇌ ethane, CC + O=CC=CS	exchange of groups with methane	41
CC(=O)C=CS + water, O ⇌ CC(O)(O)C=CS	hydration of the carbonyl group	-1
CC(=O)C=CS + hydrogen bromide, Br ⇌ CC(=O)C(Br)CS	addition of hydrogen bromide to the C=C bond	-50
CC(=O)C=CS + methanol, CO ⇌ COC(C)(O)C=CS	addition of methanol to the carbonyl group	-16
CC(=O)CCSC(C)=O + hydrogen cyanide, C#N ⇌ CC(=O)SCCC(C)(O)C#N	addition of hydrogen cyanide to the carbonyl group	-57
CC(=O)CCSC(C)=O + methane, C ⇌ ethane, CC + CC(=O)CCSC=O	exchange of groups with methane	44
CC(=O)CCSC(C)=O + chlorine, ClCl ⇌ CC(=O)SCCC(=O)CCl + hydrogen chloride, Cl	chlorination of a saturated carbon	-101
CC(=O)OCOC(=O)NC[N+](=O)[O-] + water, O ⇌ acetic acid, CC(=O)O + O=C(NC[N+](=O)[O-])OCO	hydrolysis of the C(=O)-O bond	-6
CC(=O)OCOC(=O)NC[N+](=O)[O-] + 3 hydrogen, [H][H] ⇌ CC(=O)OCOC(=O)NCN + 2 water, O	reduction of the nitro group with hydrogen	-446
CC(=O)OCOC(=O)NC[N+](=O)[O-] + chlorine, ClCl ⇌ CC(=O)OCOC(=O)NC(Cl)[N+](=O)[O-] + hydrogen chloride, Cl	chlorination of a saturated carbon	-96
CC(=O)OCOC(=O)NC[N+](=O)[O-] + water, O ⇌ CC(=O)OCOC(=O)O + NC[N+](=O)[O-]	hydrolysis of the C(=O)-N bond	31
CSCSCO + hydrogen peroxide, OO ⇌ CS(=O)CSCO + water, O	oxidation of the sulfur atom with hydrogen peroxide	-235
CSCSCO ⇌ CSCSC=O + hydrogen, [H][H]	loss of hydrogen from the alcohol	52
CSCSCO + chlorine, ClCl ⇌ OCSCSCCl + hydrogen chloride, Cl	chlorination of a saturated carbon	-105
CSCSCO + hydrogen peroxide, OO ⇌ CSCS(=O)CO + water, O	oxidation of the sulfur atom with hydrogen peroxide	-211